Relaxed molecules, calculated positions (Å). Atoms in the order of the SMILES, hydrogens last

atom	x (Å)	y (Å)	z (Å)
C1	2.129	0.771	1.321
C2	1.421	0.923	0.201
C3	0.793	2.235	-0.164
C4	1.215	-0.214	-0.761
C5	-0.253	-0.617	-0.931
C6	-0.902	-1.078	0.376
Si7	-2.688	-1.583	0.164
H8	2.579	-0.180	1.574
H9	2.281	1.592	2.009
H10	1.143	2.569	-1.143
H11	1.030	3.003	0.568
H12	-0.293	2.151	-0.228
H13	1.612	0.073	-1.740
H14	1.786	-1.081	-0.422
H15	-0.819	0.219	-1.348
H16	-0.308	-1.418	-1.672
H17	-0.841	-0.284	1.124
H18	-0.342	-1.923	0.788
H19	-3.479	-0.439	-0.339
H20	-3.272	-2.037	1.442
H21	-2.794	-2.681	-0.820

SMILES: C=C(C)CCC[SiH3]


atom	x (Å)	y (Å)	z (Å)
C1	-0.059	4.198	3.681
C2	0.214	3.930	2.539
C3	0.554	3.579	1.158
C4	0.808	2.108	0.992
C5	0.135	1.347	0.124
C6	0.324	-0.087	-0.116
C7	1.371	-0.826	0.446
C8	1.500	-2.182	0.180
C9	0.591	-2.826	-0.652
C10	-0.468	-2.121	-1.233
B11	-1.481	-2.864	-2.166
O12	-2.573	-2.273	-2.736
O13	-1.267	-4.182	-2.428
C14	-0.575	-0.756	-0.950
H15	-0.305	4.439	4.685
H16	-0.253	3.892	0.494
H17	1.443	4.144	0.867
H18	1.574	1.683	1.629
H19	-0.642	1.818	-0.470
H20	2.094	-0.339	1.086
H21	2.318	-2.737	0.620
H22	0.697	-3.881	-0.860
H23	-2.679	-1.351	-2.503
H24	-1.944	-4.542	-3.004
H25	-1.379	-0.168	-1.385

SMILES: C#CC/C=C/c1cccc(B(O)O)c1